Computed conformers (isolated molecules, atoms numbered as in the SMILES, hydrogens last, machine-learned potential, ±0.4 kJ/mol):

NC[P@H]CC(N)=O:

conformer,shape,relative energy (kJ/mol)
1,H8-N1-C2-P3 -55°; N1-C2-P3-C4 -63°; C2-P3-C4-C5 -44°; P3-C4-C5-N6 91°; C4-C5-N6-H15 -21°; hydrogen bond N6-H···N1 2.25 Å,0.00
2,H8-N1-C2-P3 -64°; N1-C2-P3-C4 -80°; C2-P3-C4-C5 98°; P3-C4-C5-N6 -65°; C4-C5-N6-H15 174°; hydrogen bond N6-H···N1 2.06 Å,3.45
3,H8-N1-C2-P3 60°; N1-C2-P3-C4 -82°; C2-P3-C4-C5 84°; P3-C4-C5-N6 100°; C4-C5-N6-H15 -7°; hydrogen bond N1-H···O7 2.14 Å,7.76
4,H8-N1-C2-P3 166°; N1-C2-P3-C4 67°; C2-P3-C4-C5 -54°; P3-C4-C5-N6 -88°; C4-C5-N6-H15 169°; hydrogen bond N1-H···O7 2.12 Å,8.08
5,H8-N1-C2-P3 168°; N1-C2-P3-C4 -77°; C2-P3-C4-C5 -67°; P3-C4-C5-N6 -99°; C4-C5-N6-H15 4°,9.40

COC(=O)[C@](O)(C#N)Cc1ccc(OC)cc1:

conformer,shape,relative energy (kJ/mol)
1,C1-O2-C3-O4 -2°; O2-C3-C5-O6 -179°; C3-C5-O6-H21 -5°; C3-C5-C9-C10 -51°; C5-C9-C10-C11 -77°; hydrogen bond O6-H···O4 2.01 Å,0.00
2,C1-O2-C3-O4 -1°; O2-C3-C5-O6 -179°; C3-C5-O6-H21 -4°; C3-C5-C9-C10 -52°; C5-C9-C10-C11 -77°; hydrogen bond O6-H···O4 2.01 Å,0.59
3,C1-O2-C3-O4 2°; O2-C3-C5-O6 -179°; C3-C5-O6-H21 -9°; C3-C5-C9-C10 -179°; C5-C9-C10-C11 -95°; hydrogen bond O6-H···O4 2.02 Å,6.94
4,C1-O2-C3-O4 -4°; O2-C3-C5-O6 152°; C3-C5-O6-H21 24°; C3-C5-C9-C10 56°; C5-C9-C10-C11 -96°; hydrogen bond O6-H···O4 2.10 Å,6.96
5,C1-O2-C3-O4 3°; O2-C3-C5-O6 -12°; C3-C5-O6-H21 22°; C3-C5-C9-C10 -58°; C5-C9-C10-C11 -82°,11.94

CC(C)(/C=N/O)c1c[nH]c(F)n1:

conformer,shape,relative energy (kJ/mol)
1,C1-C2-C4-N5 -118°; C4-N5-O6-H20 180°; C1-C2-C7-C8 123°,0.00
2,C1-C2-C4-N5 -7°; C4-N5-O6-H20 -179°; C1-C2-C7-C8 108°,0.25

CC(C)(/C=N\O)c1c[nH]c(F)n1:

conformer,shape,relative energy (kJ/mol)
1,C1-C2-C4-N5 59°; C4-N5-O6-H20 179°; C1-C2-C7-C8 -4°,0.00
2,C1-C2-C4-N5 -175°; C4-N5-O6-H20 178°; C1-C2-C7-C8 -118°,1.64